Calculated positions (Å), relaxed positions (Å), forces (eV/Å, ±0.009) and work on the way back, half of force times distance (eV), distorted molecules. Atoms in the order of the SMILES, hydrogens last

# CC[C@@H](C(=O)O)c1ccco1

| atom | x (Å) | y (Å) | z (Å) | x0 (Å) | y0 (Å) | z0 (Å) | Fx (eV/Å) | Fy (eV/Å) | Fz (eV/Å) | work (eV) |
| --- | --- | --- | --- | --- | --- | --- | --- | --- | --- | --- |
| C1 | 2.713 | 0.114 | -1.035 | 2.670 | 0.104 | -1.032 | -1.923 | -0.536 | -1.426 | 0.042 |
| C2 | 1.335 | 0.635 | -0.564 | 1.344 | 0.671 | -0.546 | 0.982 | 1.628 | 0.993 | 0.043 |
| C3 | 0.283 | -0.425 | -0.313 | 0.303 | -0.425 | -0.296 | 0.684 | -0.402 | 0.222 | 0.009 |
| C4 | 0.736 | -1.305 | 0.832 | 0.725 | -1.308 | 0.857 | -0.755 | -0.380 | -0.349 | 0.000 |
| O5 | 1.214 | -0.925 | 1.858 | 1.207 | -0.917 | 1.887 | 0.523 | 0.496 | 0.653 | 0.010 |
| O6 | 0.458 | -2.602 | 0.623 | 0.482 | -2.610 | 0.614 | 0.240 | -0.542 | 0.289 | 0.004 |
| C7 | -1.052 | 0.149 | 0.031 | -1.041 | 0.143 | 0.021 | 1.437 | -0.710 | -1.992 | 0.020 |
| C8 | -1.671 | 0.469 | 1.151 | -1.678 | 0.469 | 1.174 | -0.305 | 0.214 | 3.102 | 0.037 |
| C9 | -2.934 | 1.027 | 0.791 | -2.938 | 1.033 | 0.787 | 0.537 | -0.416 | -2.404 | 0.002 |
| C10 | -2.961 | 0.975 | -0.602 | -2.962 | 1.007 | -0.565 | 1.753 | -0.457 | 3.957 | 0.065 |
| O11 | -1.798 | 0.456 | -1.060 | -1.811 | 0.467 | -1.055 | -0.355 | 0.012 | -0.234 | 0.002 |
| H12 | 2.548 | -0.459 | -1.990 | 2.541 | -0.444 | -1.966 | 0.328 | 0.427 | 0.828 | 0.012 |
| H13 | 3.419 | 0.894 | -1.245 | 3.392 | 0.899 | -1.208 | 0.183 | 0.447 | 0.062 | 0.000 |
| H14 | 3.105 | -0.551 | -0.311 | 3.100 | -0.575 | -0.296 | 0.588 | -0.652 | 0.687 | 0.012 |
| H15 | 1.466 | 1.239 | 0.380 | 1.481 | 1.226 | 0.381 | -0.111 | -0.695 | -0.801 | 0.003 |
| H16 | 0.943 | 1.348 | -1.279 | 0.932 | 1.359 | -1.285 | -0.113 | 0.045 | -0.311 | 0.002 |
| H17 | 0.226 | -1.042 | -1.210 | 0.202 | -1.051 | -1.182 | -0.378 | -0.084 | 0.061 | 0.006 |
| H18 | 0.752 | -3.069 | 1.432 | 0.747 | -3.088 | 1.411 | -0.230 | 0.279 | -0.529 | 0.003 |
| H19 | -1.261 | 0.320 | 2.182 | -1.293 | 0.328 | 2.168 | -0.499 | 0.194 | -1.259 | 0.018 |
| H20 | -3.688 | 1.400 | 1.421 | -3.716 | 1.401 | 1.431 | -0.687 | 0.308 | 0.557 | 0.013 |
| H21 | -3.636 | 1.308 | -1.272 | -3.685 | 1.310 | -1.299 | -1.897 | 0.822 | -2.107 | 0.076 |

Sum of the work: 0.377 eV. Energy above the relaxed shape: 0.374 eV

# CC(=O)O/C=C\C=C\N

| atom | x (Å) | y (Å) | z (Å) | x0 (Å) | y0 (Å) | z0 (Å) | Fx (eV/Å) | Fy (eV/Å) | Fz (eV/Å) | work (eV) |
| --- | --- | --- | --- | --- | --- | --- | --- | --- | --- | --- |
| C1 | 2.172 | -2.602 | -0.758 | 2.172 | -2.602 | -0.758 | 0.012 | -0.006 | 0.044 | 0.000 |
| C2 | 1.473 | -2.179 | 0.498 | 1.473 | -2.179 | 0.498 | 0.033 | -0.021 | -0.030 | 0.000 |
| O3 | 1.572 | -2.708 | 1.571 | 1.572 | -2.708 | 1.571 | -0.008 | 0.000 | 0.005 | 0.000 |
| O4 | 0.695 | -1.093 | 0.258 | 0.695 | -1.093 | 0.258 | -0.007 | 0.012 | -0.024 | 0.000 |
| C5 | -0.027 | -0.586 | 1.326 | -0.027 | -0.586 | 1.326 | 0.006 | -0.029 | 0.072 | 0.000 |
| C6 | -0.786 | 0.499 | 1.150 | -0.786 | 0.499 | 1.150 | 0.096 | -0.098 | -0.062 | 0.000 |
| C7 | -0.935 | 1.235 | -0.085 | -0.935 | 1.235 | -0.085 | -1.383 | 1.442 | 0.930 | 0.000 |
| C8 | -1.767 | 2.347 | -0.101 | -1.724 | 2.320 | -0.170 | 3.633 | -2.660 | -5.236 | 0.295 |
| N9 | -1.995 | 3.034 | -1.329 | -1.995 | 3.034 | -1.329 | -0.473 | -0.023 | 1.373 | 0.000 |
| H10 | 1.438 | -2.821 | -1.529 | 1.438 | -2.821 | -1.529 | -0.022 | -0.011 | -0.023 | 0.000 |
| H11 | 2.778 | -3.478 | -0.555 | 2.778 | -3.478 | -0.555 | -0.011 | 0.016 | -0.005 | 0.000 |
| H12 | 2.798 | -1.788 | -1.119 | 2.798 | -1.788 | -1.119 | 0.007 | 0.009 | 0.000 | 0.000 |
| H13 | 0.083 | -1.125 | 2.252 | 0.083 | -1.125 | 2.252 | 0.004 | -0.003 | -0.001 | 0.000 |
| H14 | -1.329 | 0.847 | 2.020 | -1.329 | 0.847 | 2.020 | 0.008 | -0.014 | -0.013 | 0.000 |
| H15 | -0.398 | 0.886 | -0.958 | -0.398 | 0.886 | -0.958 | -0.129 | 0.201 | -0.046 | 0.000 |
| H16 | -2.264 | 2.665 | 0.703 | -2.264 | 2.665 | 0.703 | -1.865 | 1.213 | 2.913 | 0.000 |
| H17 | -2.205 | 4.006 | -1.194 | -2.205 | 4.006 | -1.194 | -0.018 | 0.113 | -0.175 | 0.000 |
| H18 | -1.346 | 2.886 | -2.083 | -1.346 | 2.886 | -2.083 | 0.117 | -0.143 | 0.277 | 0.000 |

Sum of the work: 0.295 eV. Energy above the relaxed shape: 0.283 eV

# S[C@@H]1C=C1c1ccc(Cl)cc1

| atom | x (Å) | y (Å) | z (Å) | x0 (Å) | y0 (Å) | z0 (Å) | Fx (eV/Å) | Fy (eV/Å) | Fz (eV/Å) | work (eV) |
| --- | --- | --- | --- | --- | --- | --- | --- | --- | --- | --- |
| S1 | -2.688 | -0.788 | -2.262 | -2.672 | -0.754 | -2.257 | 0.243 | 0.389 | 0.848 | 0.011 |
| C2 | -0.874 | -0.751 | -2.363 | -0.868 | -0.729 | -2.374 | 0.003 | 0.649 | -0.341 | 0.009 |
| C3 | -0.032 | -1.869 | -1.896 | -0.038 | -1.868 | -1.875 | 0.189 | 0.609 | 1.118 | 0.011 |
| C4 | -0.070 | -0.811 | -1.097 | -0.077 | -0.815 | -1.113 | -0.344 | -1.399 | -1.617 | 0.017 |
| C5 | 0.237 | -0.086 | 0.083 | 0.249 | -0.085 | 0.087 | 0.693 | -0.680 | 0.285 | 0.004 |
| C6 | 1.093 | -0.621 | 1.055 | 1.085 | -0.639 | 1.061 | -1.037 | 0.263 | -1.194 | -0.002 |
| C7 | 1.377 | 0.076 | 2.169 | 1.392 | 0.071 | 2.210 | 1.576 | 0.750 | 3.027 | 0.072 |
| C8 | 0.871 | 1.362 | 2.408 | 0.856 | 1.343 | 2.384 | -1.463 | -0.821 | -2.933 | 0.054 |
| Cl9 | 1.243 | 2.219 | 3.795 | 1.240 | 2.232 | 3.817 | 0.247 | 0.566 | 0.910 | 0.013 |
| C10 | -0.003 | 1.899 | 1.402 | 0.021 | 1.911 | 1.433 | 1.587 | -0.300 | 2.320 | 0.053 |
| C11 | -0.277 | 1.168 | 0.277 | -0.280 | 1.192 | 0.283 | -1.628 | 1.674 | -1.502 | 0.018 |
| H12 | -2.886 | -1.400 | -3.399 | -2.895 | -1.413 | -3.399 | -0.132 | -0.420 | -0.792 | 0.003 |
| H13 | -0.528 | -0.107 | -3.181 | -0.510 | -0.108 | -3.188 | -0.144 | -0.224 | 0.249 | -0.002 |
| H14 | 0.279 | -2.882 | -2.075 | 0.281 | -2.873 | -2.075 | -0.001 | 0.068 | -0.052 | 0.000 |
| H15 | 1.486 | -1.579 | 0.906 | 1.493 | -1.630 | 0.913 | 0.553 | -1.217 | -0.146 | 0.032 |
| H16 | 2.060 | -0.338 | 2.955 | 2.037 | -0.348 | 2.968 | -0.694 | 0.269 | -0.883 | 0.001 |
| H17 | -0.376 | 2.873 | 1.620 | -0.384 | 2.899 | 1.592 | -0.439 | 0.521 | -0.340 | 0.013 |
| H18 | -0.934 | 1.629 | -0.521 | -0.931 | 1.616 | -0.468 | 0.793 | -0.695 | 1.045 | 0.033 |

Sum of the work: 0.343 eV. Energy above the relaxed shape: 0.339 eV